Enthalpies of homolysis, calculated (gas phase, 298.15 K, ±0.6 kcal/mol):

CC(C)(C)CNC(=O)OCC1CC1

bond,radicals formed,enthalpy of homolysis (kcal/mol)
C-H,CC(C)(C)CNC(=O)OCC1[CH]C1 + [H] (hydrogen atom),108.9
N-H,CC(C)(C)C[N]C(=O)OCC1CC1 + [H] (hydrogen atom),107.2
C-H,CC(C)(C)CNC(=O)OC[C]1CC1 + [H] (hydrogen atom),106.9
C-H,[CH2]C(C)(C)CNC(=O)OCC1CC1 + [H] (hydrogen atom),101.8
C-N,CC(C)(C)C[NH] + O=[C]OCC1CC1,101.5
C-O,CC(C)(C)CN[C]=O + [O]CC1CC1,99.2
C-C,[CH2]OC(=O)NCC(C)(C)C + [CH]1CC1,98.7
C-N,[CH2]C(C)(C)C + [NH]C(=O)OCC1CC1,97.9
C-H,CC(C)(C)CNC(=O)O[CH]C1CC1 + [H] (hydrogen atom),96.6
C-H,CC(C)(C)[CH]NC(=O)OCC1CC1 + [H] (hydrogen atom),95.5
C-C,[CH3] (methyl radical) + C[C](C)CNC(=O)OCC1CC1,88.0
C-O,CC(C)(C)CNC([O])=O + [CH2]C1CC1,86.8
C-C,C[C](C)C (tert-butyl radical) + [CH2]NC(=O)OCC1CC1,81.9

CC(C)(C)CNC(=O)OCCc1ccccc1

bond,radicals formed,enthalpy of homolysis (kcal/mol)
C-H,CC(C)(C)CNC(=O)OCCc1cc[c]cc1 + [H] (hydrogen atom),112.8
C-H,CC(C)(C)CNC(=O)OCCc1c[c]ccc1 + [H] (hydrogen atom),112.4
C-H,CC(C)(C)CNC(=O)OCCc1[c]cccc1 + [H] (hydrogen atom),112.2
N-H,CC(C)(C)C[N]C(=O)OCCc1ccccc1 + [H] (hydrogen atom),107.5
C-C,[CH2]COC(=O)NCC(C)(C)C + [c]1ccccc1 (phenyl radical),104.3
C-N,CC(C)(C)C[NH] + O=[C]OCCc1ccccc1,102.1
C-H,[CH2]C(C)(C)CNC(=O)OCCc1ccccc1 + [H] (hydrogen atom),102.0
C-O,CC(C)(C)CN[C]=O + [O]CCc1ccccc1,99.9
C-H,CC(C)(C)CNC(=O)O[CH]Cc1ccccc1 + [H] (hydrogen atom),99.0
C-N,[CH2]C(C)(C)C + [NH]C(=O)OCCc1ccccc1,97.9
C-H,CC(C)(C)[CH]NC(=O)OCCc1ccccc1 + [H] (hydrogen atom),95.3
C-O,CC(C)(C)CNC([O])=O + [CH2]Cc1ccccc1,90.3
C-H,CC(C)(C)CNC(=O)OC[CH]c1ccccc1 + [H] (hydrogen atom),90.2
C-C,[CH3] (methyl radical) + C[C](C)CNC(=O)OCCc1ccccc1,88.4
C-C,C[C](C)C (tert-butyl radical) + [CH2]NC(=O)OCCc1ccccc1,82.1
C-C,[CH2]OC(=O)NCC(C)(C)C + [CH2]c1ccccc1 (benzyl radical),77.9

CC(C)(C)CNC(=O)OCCl

bond,radicals formed,enthalpy of homolysis (kcal/mol)
N-H,CC(C)(C)C[N]C(=O)OCCl + [H] (hydrogen atom),108.8
C-N,CC(C)(C)C[NH] + O=[C]OCCl,103.9
C-H,[CH2]C(C)(C)CNC(=O)OCCl + [H] (hydrogen atom),102.1
C-N,[CH2]C(C)(C)C + [NH]C(=O)OCCl,99.6
C-H,CC(C)(C)CNC(=O)O[CH]Cl + [H] (hydrogen atom),98.8
C-H,CC(C)(C)[CH]NC(=O)OCCl + [H] (hydrogen atom),97.1
C-O,CC(C)(C)CN[C]=O + [O]CCl,96.9
C-C,[CH3] (methyl radical) + C[C](C)CNC(=O)OCCl,88.3
C-O,CC(C)(C)CNC([O])=O + [CH2]Cl,86.9
C-C,C[C](C)C (tert-butyl radical) + [CH2]NC(=O)OCCl,84.1
C-Cl,[CH2]OC(=O)NCC(C)(C)C + [Cl] (chlorine atom),83.3